Calculated isomers (gas phase, 298.15 K)

C7H10O4 (±0.9 kJ/mol):

isomer,enthalpy above the lowest of these (kJ/mol)
CC(=O)[C@@H](O)C(=O)C[C@@H]1CO1,0
CC(=O)[C@@H](O)C(=O)C[C@H]1CO1,1

C10H17NO (±0.9 kJ/mol):

isomer,enthalpy above the lowest of these (kJ/mol)
CC(=O)N[C@@H]1C[C@@H]2CCC[C@H]1C2,4
CC(=O)N[C@@H]1C[C@H]2CCC[C@@H]1C2,0

C10H12F3N (±1 kJ/mol):

isomer,enthalpy above the lowest of these (kJ/mol)
C=C[C@@H]1CC[C@@H](C#N)C[C@@H]1C(F)(F)F,12
C=C[C@@H]1CC[C@H](C#N)C[C@H]1C(F)(F)F,0
C=C[C@@H]1CC[C@H](C#N)C[C@@H]1C(F)(F)F,7
C=C[C@@H]1CC[C@@H](C#N)C[C@H]1C(F)(F)F,2

C4H6N2O (±1.4 kJ/mol):

isomer,enthalpy above the lowest of these (kJ/mol)
CC(=O)N[C@@H]1C=N1,90
NCc1ccon1,98
COc1c[nH]cn1,0
N#CCNCC=O,39
Nc1ccc(N)o1,1

C9H9Cl (±0.8 kJ/mol):

isomer,enthalpy above the lowest of these (kJ/mol)
Cc1ccc(/C=C\Cl)cc1,4
Cc1ccc(/C=C/Cl)cc1,0

C4H3NO3S (±1.7 kJ/mol):

isomer,enthalpy above the lowest of these (kJ/mol)
O=C(O)c1cc(S)on1,91
O=C(O)c1nc(S)co1,0

C3H7NO2S (±0.7 kJ/mol):

isomer,enthalpy above the lowest of these (kJ/mol)
OCC/C(S)=N/O,0
OCC/C(S)=N\O,16

C11H15BrN4O4S4 (±1.4 kJ/mol):

isomer,enthalpy above the lowest of these (kJ/mol)
C#C[C@@]1(S(=O)(=O)[C@@H](S)Br)CC[C@@H](S(N)(=O)=O)[C@H]1CSc1c[nH]nn1,17
C#C[C@@]1(S(=O)(=O)[C@@H](S)Br)CC[C@@H](S(N)(=O)=O)[C@@H]1CSc1c[nH]nn1,12
C#C[C@@]1(S(=O)(=O)[C@@H](S)Br)CC[C@H](S(N)(=O)=O)[C@@H]1CSc1c[nH]nn1,45
C#C[C@@]1(S(=O)(=O)[C@@H](S)Br)CC[C@H](S(N)(=O)=O)[C@H]1CSc1c[nH]nn1,0